Dissociation curves of S and [H][H], S···H, computed (isolated molecules, molecules kept rigid in the shapes that they have in contact, zero with the same shapes far apart, from a machine-learned potential, ±0.1 kcal/mol):

| distance (Å) | interaction energy (kcal/mol) |
| --- | --- |
| 2.93 | -0.1 |
| 3.13 | -0.3 |
| 3.33 | -0.4 |
| 3.53 | -0.4 |
| 3.73 | -0.3 |
| 4.03 | -0.2 |
| 4.33 | -0.1 |
| 4.83 | -0.1 |
| 5.33 | 0.0 |
| 6.33 | 0.0 |
| 7.33 | 0.0 |
| 9.33 | 0.0 |